Computed geometry (gas phase, Å, at the energy minimum)

**FC(F)/C=C\C=N/C(F)F, C5H5F4N**

15
FC(F)/C=C\C=N/C(F)F
F 1.741 -1.593 2.568
C 1.871 -0.806 1.469
F 3.032 -0.113 1.613
C 0.733 0.157 1.430
C -0.125 0.336 0.416
C -0.062 -0.386 -0.857
N -0.829 -0.257 -1.870
C -1.891 0.690 -1.815
F -2.759 0.406 -0.806
F -2.591 0.612 -2.959
H 1.974 -1.454 0.605
H 0.631 0.742 2.334
H -0.915 1.060 0.546
H 0.735 -1.112 -0.978
H -1.546 1.718 -1.697

Rotational constants (GHz): 4.058, 0.449, 0.433

**FC(F)/C=C\C=N\C(F)F, C5H5F4N**

15
FC(F)/C=C\C=N\C(F)F
F -3.484 -1.217 0.052
C -2.363 -0.673 -0.490
F -1.455 -1.674 -0.616
C -1.884 0.424 0.406
C -0.621 0.780 0.670
C 0.596 0.181 0.129
N 1.717 0.650 0.518
C 2.903 0.073 -0.012
F 2.697 -0.759 -1.070
F 3.696 1.067 -0.459
H -2.617 -0.329 -1.493
H -2.692 0.984 0.857
H -0.449 1.610 1.342
H 0.523 -0.629 -0.588
H 3.433 -0.487 0.755

Rotational constants (GHz): 3.601, 0.502, 0.452

**C=CC[C@](O)(C[C@H]1CO1)OC, C8H14O3**

25
C=CC[C@](O)(C[C@H]1CO1)OC
C -0.154 -3.352 -0.302
C 0.185 -2.318 0.468
C -0.753 -1.223 0.862
C -0.268 0.169 0.458
O -1.169 1.070 1.043
C -0.229 0.340 -1.058
C 0.350 1.664 -1.459
C -0.309 2.517 -2.444
O -0.408 2.823 -1.049
O 1.060 0.415 0.884
C 1.259 0.362 2.286
H -1.157 -3.453 -0.695
H 0.559 -4.124 -0.552
H 1.201 -2.246 0.839
H -0.901 -1.213 1.944
H -1.734 -1.379 0.412
H -1.097 1.908 0.570
H 0.370 -0.461 -1.492
H -1.250 0.247 -1.432
H 1.414 1.786 -1.306
H -1.230 2.176 -2.901
H 0.273 3.228 -3.015
H 1.240 -0.666 2.656
H 0.507 0.948 2.811
H 2.243 0.782 2.471

Rotational constants (GHz): 1.643, 0.741, 0.612